**Computed electron affinities of radicals (gas phase, 298.15 K, machine-learned potential, ±2 kJ/mol)**

radical: anion; electron affinity (kJ/mol)
CCc1cccc(N[CH]C(=O)O)c1: CCc1cccc(N[CH-]C(=O)O)c1; 137.7
CCNc1cccc([NH])c1: CCNc1cccc([NH-])c1; 148.5
CCc1cccc([N]C)c1: CCc1cccc([N-]C)c1; 153.7
CC[N]c1cccc(N)c1: CC[N-]c1cccc(N)c1; 155.4
CCc1cccc([N]CC(C)(C)C)c1: CCc1cccc([N-]CC(C)(C)C)c1; 166.7
CC[N]c1cccc(SC)c1: CC[N-]c1cccc(SC)c1; 178.1
[CH2]C(=O)Nc1cccc(NCC)c1: [CH2-]C(=O)Nc1cccc(NCC)c1; 181.8
CC[N]c1cccc(NC(C)=O)c1: CC[N-]c1cccc(NC(C)=O)c1; 188.4
CCc1cccc([N]CC(F)(F)F)c1: CCc1cccc([N-]CC(F)(F)F)c1; 202.1
CC[N]c1cccc(S(C)(=O)=O)c1: CC[N-]c1cccc(S(C)(=O)=O)c1; 218.2
[CH2]S(=O)(=O)c1cccc(NCC)c1: [CH2-]S(=O)(=O)c1cccc(NCC)c1; 218.2
CCc1cccc([N]CC(=O)O)c1: CCc1cccc([N-]CC(=O)O)c1; 239.7
CCNc1cccc([N]C(C)=O)c1: CCNc1cccc([N-]C(C)=O)c1; 247.7